Computed reaction thermochemistry (isolated molecules, 298.15 K, machine-learned potential, ±0.6 kcal/mol)

| reaction | ΔH (kcal/mol) | ΔG (kcal/mol) |
| --- | --- | --- |
| C#CCC(C)C(N)=O + C → C#CCC + CCC(N)=O | 4.2 | 0.9 |
| C#CCC(C)C(N)=O + ClCl → C#CC(Cl)C(C)C(N)=O + Cl | -26.7 | -26.4 |
| C#CCC(C)C1CC1 + C → C#CC + CC(C)C1CC1 | 2.6 | 1.4 |
| C#CCC(C)C1CC1 + C → C#CCCC + CC1CC1 | 5.2 | 3.1 |
| C#CCC(C)C=C + ClCl → C#CCC(C)(Cl)C=C + Cl | -31.2 | -30.1 |
| C#CCC(C)C=C + C → C#C + C=CC(C)CC | 7.3 | 7.3 |
| C#CCC(C)NC(C)=O + C → C#CCC + CCNC(C)=O | 6.6 | 4.0 |
| C#CCC(C)NC(C)=O + ClCl → C#CCC(C)NC(=O)CCl + Cl | -27.0 | -25.7 |
| C#CCC(C)S(C)(=O)=O + [H][H] → C=CCC(C)S(C)(=O)=O | -40.5 | -31.8 |
| C#CCC(C)S(C)(=O)=O + ClCl → C#CCC(C)S(=O)(=O)CCl + Cl | -23.1 | -22.4 |
| C#CCC(C)SC + ClCl → C#CC(Cl)C(C)SC + Cl | -26.3 | -25.6 |
| C#CCC(C)SC + OO → C#CCC(C)S(C)=O + O | -52.2 | -50.7 |
| C#CCC(C)[N+](=O)[O-] + 3 [H][H] → C#CCC(C)N + 2 O | -104.5 | -100.8 |
| C#CCC(C)[N+](=O)[O-] + [H][H] → C=CCC(C)[N+](=O)[O-] | -41.3 | -32.5 |
| C=CC(C)CBr + O → CC(CBr)CCO | -9.0 | 2.6 |
| C=CC(C)CBr + Br → CC(Br)C(C)CBr | -19.8 | -8.4 |
| C=CC(C)CC(=O)O + Cl → CC(CCCl)CC(=O)O | -14.7 | -3.8 |
| C=CC(C)CC(=O)O + O → CC(O)C(C)CC(=O)O | -13.1 | -0.8 |
| C=CC(C)CC(C)C + BrBr → CC(C)CC(C)C(Br)CBr | -28.1 | -16.1 |
| C=CC(C)CC(C)C + O → CC(C)CC(C)CCO | -7.2 | 4.1 |
| C=CC(C)CC(N)=O + C → C=CCC + CCC(N)=O | 4.3 | 1.5 |
| C=CC(C)CC(N)=O + Cl → CC(Cl)C(C)CC(N)=O | -18.8 | -7.3 |
| C=CC(C)CC1CC1 + Br → CC(Br)C(C)CC1CC1 | -19.7 | -8.2 |
| C=CC(C)CC1CC1 + C → C=CC + CCCC1CC1 | 4.1 | 2.1 |